Electron affinities of radicals (calculated, isolated molecules, 298.15 K, machine-learned potential, ±0.5 kcal/mol):

radical                     anion                        electron affinity (kcal/mol)
[CH2]C(=O)C(O)[N+](=O)[O-]  [CH2-]C(=O)C(O)[N+](=O)[O-]  69.2
[CH2]C(=O)C(O)[Si](C)(C)C   [CH2-]C(=O)C(O)[Si](C)(C)C   53.0
CC(=O)[C](O)[Si](C)(C)C     CC(=O)[C-](O)[Si](C)(C)C     38.6
CC(=O)C([O])[Si](C)(C)C     CC(=O)C([O-])[Si](C)(C)C     47.1